## Conformers (computed, gas phase, atoms numbered as in the SMILES, hydrogens last, from a machine-learned potential, ±0.4 kJ/mol)

### C#C[C@@H]1CC(=O)N(Cc2ccccc2)C1

conformer: shape | energy above the lowest (kJ/mol)
1: C5-N7-C8-C9 -92°; N7-C8-C9-C10 -104° | 0.0
2: C5-N7-C8-C9 120°; N7-C8-C9-C10 121° | 1.1
3: C5-N7-C8-C9 120°; N7-C8-C9-C10 -59° | 1.1
4: C5-N7-C8-C9 111°; N7-C8-C9-C10 109° | 1.4
5: C5-N7-C8-C9 94°; N7-C8-C9-C10 106° | 2.5

### C=Cc1ccc2cccc(CN)c2c1

1: C1-C2-C3-C4 -4°; C9-C10-C11-N12 103°; C10-C11-N12-H25 -58° | 0.0
2: C1-C2-C3-C4 0°; C9-C10-C11-N12 -1°; C10-C11-N12-H25 -60° | 2.1
3: C1-C2-C3-C4 159°; C9-C10-C11-N12 104°; C10-C11-N12-H25 -59° | 3.3
4: C1-C2-C3-C4 2°; C9-C10-C11-N12 -100°; C10-C11-N12-H25 -173° | 4.6
5: C1-C2-C3-C4 -157°; C9-C10-C11-N12 -1°; C10-C11-N12-H25 60° | 5.5

### C=CC[C@@H](CC=O)CCC(=O)O

1: C1-C2-C3-C4 -116°; C2-C3-C4-C5 55°; C3-C4-C5-C6 -87°; C4-C5-C6-O7 -21°; C3-C4-C8-C9 163° | 0.0
2: C1-C2-C3-C4 -11°; C2-C3-C4-C5 167°; C3-C4-C5-C6 -149°; C4-C5-C6-O7 1°; C3-C4-C8-C9 175° | 1.5
3: C1-C2-C3-C4 9°; C2-C3-C4-C5 72°; C3-C4-C5-C6 -161°; C4-C5-C6-O7 7°; C3-C4-C8-C9 75° | 1.5
4: C1-C2-C3-C4 121°; C2-C3-C4-C5 170°; C3-C4-C5-C6 -63°; C4-C5-C6-O7 125°; C3-C4-C8-C9 177° | 1.6
5: C1-C2-C3-C4 -122°; C2-C3-C4-C5 57°; C3-C4-C5-C6 68°; C4-C5-C6-O7 103°; C3-C4-C8-C9 179° | 2.5

### COC(=O)c1nc(C#Cc2ncc(C(N)=O)n2C)sc1Cl

1: C1-O2-C3-O4 0°; O2-C3-C5-N6 1°; C12-C13-C14-N15 10°; C13-C14-N15-H26 18° | 0.0
2: C1-O2-C3-O4 0°; O2-C3-C5-N6 180°; C12-C13-C14-N15 9°; C13-C14-N15-H26 17° | 3.9
3: C1-O2-C3-O4 0°; O2-C3-C5-N6 0°; C12-C13-C14-N15 -8°; C13-C14-N15-H26 -174° | 4.1